**Computed enthalpies of isomers (isolated molecules, 298.15 K, from a machine-learned potential, ±0.9 kJ/mol)**

**C8H10N2O2**

isomer	enthalpy above the lowest of these (kJ/mol)
C=CO[C@@H](/C=C\C(N)=O)CC#N	0
C=CO[C@@H](/C=C/C(N)=O)CC#N	2

**C11H14N2O2**

isomer	enthalpy above the lowest of these (kJ/mol)
Cc1ccc(CN(C)/C=C/[N+](=O)[O-])cc1	0
Cc1ccc(CN(C)/C=C\[N+](=O)[O-])cc1	25

**C9H10FN**

isomer	enthalpy above the lowest of these (kJ/mol)
C/C(=C/N)c1ccc(F)cc1	0
C/C(=C\N)c1ccc(F)cc1	1